## Effects of one substituent (calculated, isolated molecules, 298.15 K, ±0.5 kcal/mol)

### Bond dissociation enthalpy

substituent,molecule,product,bond dissociation enthalpy (kcal/mol)
isopropyl,CC(C)C(NC(=O)c1ccccc1)C(F)(F)F,CC(C)C(N[C]=O)C(F)(F)F + [c]1ccccc1,102.3
cyclopropyl,O=C(NC(C1CC1)C(F)(F)F)c1ccccc1,O=[C]NC(C1CC1)C(F)(F)F + [c]1ccccc1,102.4
vinyl,C=CC(NC(=O)c1ccccc1)C(F)(F)F,C=CC(N[C]=O)C(F)(F)F + [c]1ccccc1,102.4
amino,NC(NC(=O)c1ccccc1)C(F)(F)F,NC(N[C]=O)C(F)(F)F + [c]1ccccc1,102.6
hydroxymethyl,O=C(NC(CO)C(F)(F)F)c1ccccc1,O=[C]NC(CO)C(F)(F)F + [c]1ccccc1,102.6
ethynyl,C#CC(NC(=O)c1ccccc1)C(F)(F)F,C#CC(N[C]=O)C(F)(F)F + [c]1ccccc1,102.7
acetoxy,CC(=O)OC(NC(=O)c1ccccc1)C(F)(F)F,CC(=O)OC(N[C]=O)C(F)(F)F + [c]1ccccc1,102.7
carbamoyl,NC(=O)C(NC(=O)c1ccccc1)C(F)(F)F,NC(=O)C(N[C]=O)C(F)(F)F + [c]1ccccc1,103.4
carboxy,O=C(NC(C(=O)O)C(F)(F)F)c1ccccc1,O=[C]NC(C(=O)O)C(F)(F)F + [c]1ccccc1,103.4
chloro,O=C(NC(Cl)C(F)(F)F)c1ccccc1,O=[C]NC(Cl)C(F)(F)F + [c]1ccccc1,103.4
bromo,O=C(NC(Br)C(F)(F)F)c1ccccc1,O=[C]NC(Br)C(F)(F)F + [c]1ccccc1,103.6
hydroxy,O=C(NC(O)C(F)(F)F)c1ccccc1,O=[C]NC(O)C(F)(F)F + [c]1ccccc1,104.2

substituent,molecule,product,bond dissociation enthalpy (kcal/mol)
methylthio,CSC(N)C(=O)OCS,CSC([NH])C(=O)OCS + [H],100.8
H,NCC(=O)OCS,[NH]CC(=O)OCS + [H],100.9
isopropyl,CC(C)C(N)C(=O)OCS,CC(C)C([NH])C(=O)OCS + [H],100.9
tert-butyl,CC(C)(C)C(N)C(=O)OCS,CC(C)(C)C([NH])C(=O)OCS + [H],101.3
benzyl,NC(Cc1ccccc1)C(=O)OCS,[NH]C(Cc1ccccc1)C(=O)OCS + [H],101.3
vinyl,C=CC(N)C(=O)OCS,C=CC([NH])C(=O)OCS + [H],102.2
hydroxymethyl,NC(CO)C(=O)OCS,[NH]C(CO)C(=O)OCS + [H],102.2
carboxy,NC(C(=O)O)C(=O)OCS,[NH]C(C(=O)O)C(=O)OCS + [H],102.6
hydroxy,NC(O)C(=O)OCS,[NH]C(O)C(=O)OCS + [H],102.8
acetoxy,CC(=O)OC(N)C(=O)OCS,CC(=O)OC([NH])C(=O)OCS + [H],103.8
bromo,NC(Br)C(=O)OCS,[NH]C(Br)C(=O)OCS + [H],105.7
chloro,NC(Cl)C(=O)OCS,[NH]C(Cl)C(=O)OCS + [H],106.4

### Deprotonation enthalpy

substituent,molecule,product,deprotonation enthalpy (kcal/mol)
4-(trifluoromethyl)phenyl,O=C(CCCO)Cc1ccc(C(F)(F)F)cc1,O=C([CH-]c1ccc(C(F)(F)F)cc1)CCCO,331.8
methylsulfonyl,CS(=O)(=O)CC(=O)CCCO,CS(=O)(=O)[CH-]C(=O)CCCO,336.5
4-methylphenyl,Cc1ccc(CC(=O)CCCO)cc1,Cc1ccc([CH-]C(=O)CCCO)cc1,341.8
4-methoxyphenyl,COc1ccc(CC(=O)CCCO)cc1,COc1ccc([CH-]C(=O)CCCO)cc1,341.9
isopropenyl,C=C(C)CC(=O)CCCO,C=C(C)[CH-]C(=O)CCCO,343.2
acetoxy,CC(=O)OCC(=O)CCCO,CC(=O)O[CH-]C(=O)CCCO,349.3
cyclobutyl,O=C(CCCO)CC1CCC1,O=C([CH-]C1CCC1)CCCO,351.3
H,CC(=O)CCCO,[CH2-]C(=O)CCCO,355.5